## Bonds broken and formed (calculated, gas phase, 298.15 K, bond dissociation enthalpies in kcal/mol, from a machine-learned potential, ±0.5 kcal/mol)

CC(N)C(=O)OCBr + CCl (chloromethane) → CBr (bromomethane) + CC(N)C(=O)OCCl; broken Br-C in CC(N)C(=O)OCBr 68.3, C-Cl in CCl (chloromethane) 83.6; formed Br-C in CBr (bromomethane) 70.2, C-Cl in CC(N)C(=O)OCCl 82.7; ΔH 151.9 - 152.9 = -1.0 kcal/mol